Conformers, calculated (gas phase, atoms numbered as in the SMILES, hydrogens last, from a machine-learned potential, ±0.4 kJ/mol):

**CO[C@@]12C[C@H](C(C)=O)CO[C@@H]1CCC[C@H]2C**

| conformer | shape | relative energy (kJ/mol) |
| --- | --- | --- |
| 1 | C1-O2-C3-C4 57°; C4-C5-C6-C7 160°; O2 on C3 axial; C15 on C3 equatorial; C6 on C5 equatorial; C12 on C11 axial; O2 on C3 equatorial; C4 on C3 axial; O10 on C11 equatorial; C16 on C15 axial | 0.00 |
| 2 | C1-O2-C3-C4 57°; C4-C5-C6-C7 83°; O2 on C3 axial; C15 on C3 equatorial; C6 on C5 equatorial; C12 on C11 axial; O2 on C3 equatorial; C4 on C3 axial; O10 on C11 equatorial; C16 on C15 axial | 1.18 |
| 3 | C1-O2-C3-C4 -143°; C4-C5-C6-C7 148°; O2 on C3 axial; C15 on C3 equatorial; C6 on C5 equatorial; C12 on C11 axial; O2 on C3 equatorial; C4 on C3 axial; O10 on C11 equatorial; C16 on C15 axial | 3.41 |
| 4 | C1-O2-C3-C4 -58°; C4-C5-C6-C7 61° | 9.38 |

**CC(C)c1nc(C=O)cs1**

| conformer | shape | relative energy (kJ/mol) |
| --- | --- | --- |
| 1 | C1-C2-C4-N5 62°; N5-C6-C7-O8 180° | 0.00 |
| 2 | C1-C2-C4-N5 117°; N5-C6-C7-O8 -180° | 0.72 |
| 3 | C1-C2-C4-N5 62°; N5-C6-C7-O8 0° | 9.67 |
| 4 | C1-C2-C4-N5 118°; N5-C6-C7-O8 0° | 10.82 |

**C=CCOC(=O)C(O)O**

| conformer | shape | relative energy (kJ/mol) |
| --- | --- | --- |
| 1 | C1-C2-C3-O4 -118°; C2-C3-O4-C5 83°; C3-O4-C5-O6 5°; O4-C5-C7-O8 81°; C5-C7-O8-H16 69°; hydrogen bond O9-H···O6 2.10 Å | 0.00 |
| 2 | C1-C2-C3-O4 -114°; C2-C3-O4-C5 -79°; C3-O4-C5-O6 -1°; O4-C5-C7-O8 155°; C5-C7-O8-H16 21°; hydrogen bond O8-H···O6 2.10 Å | 0.44 |
| 3 | C1-C2-C3-O4 125°; C2-C3-O4-C5 175°; C3-O4-C5-O6 2°; O4-C5-C7-O8 82°; C5-C7-O8-H16 70°; hydrogen bond O9-H···O6 2.11 Å | 0.59 |
| 4 | C1-C2-C3-O4 124°; C2-C3-O4-C5 178°; C3-O4-C5-O6 -2°; O4-C5-C7-O8 153°; C5-C7-O8-H16 24°; hydrogen bond O8-H···O6 2.13 Å | 0.99 |
| 5 | C1-C2-C3-O4 3°; C2-C3-O4-C5 -177°; C3-O4-C5-O6 -1°; O4-C5-C7-O8 156°; C5-C7-O8-H16 21°; hydrogen bond O8-H···O6 2.11 Å | 1.14 |